Enthalpies of isomers (computed, isolated molecules, 298.15 K, from a machine-learned potential, ±1.3 kJ/mol)

C4H7BO:

isomer,enthalpy above the lowest of these (kJ/mol)
C#CCBCO,189.9
C#CCCBO,0.0
C#CCBOC,49.6
C=CCBC=O,126.1

C10H16O3:

isomer,enthalpy above the lowest of these (kJ/mol)
CC[C@H]1CCC(=O)[C@@H](OC(C)=O)C1,0.0
CC[C@H]1CCC(=O)[C@H](OC(C)=O)C1,5.9

C6H13ClFN:

isomer,enthalpy above the lowest of these (kJ/mol)
CN(C)CC[C@H](Cl)CF,26.1
CN(C)[C@H](Cl)CCCF,0.0

C15H15F2N5O2:

isomer,enthalpy above the lowest of these (kJ/mol)
C[C@H](c1c(NCc2cc[nH]n2)ccc2noc(/C=N/O)c12)C(F)F,0.0
C[C@H](c1c(NCc2cc[nH]n2)ccc2noc(/C=N\O)c12)C(F)F,1.1